Enthalpies of isomers (computed, gas phase, 298.15 K)

C9H19N3O (±0.02 eV):

isomer: relative enthalpy (eV)
CN(C)[C@H](CN)C(=O)NCC1CC1: 1.191
CC(=O)N[C@H]1CCC[C@H](N(C)C)N1: 0.000
CC(=O)NC1CCN(N(C)C)CC1: 1.125

C17H18ClN3O (±0.04 eV):

CC(C)(C)c1cc(/N=N/c2ccc(C(N)=O)cc2)ccc1Cl: 0.000
C#Cc1nc[nH]c1OCc1cccc2c1NCCC[C@H](Cl)C2: 1.702

C9H10O4 (±0.02 eV):

O=C(O)[C@H](C[C@H]1CO1)c1ccco1: 0.000
COOC(=O)COc1ccccc1: 1.781

C9H10O3S (±0.01 eV):

C[S@](=O)/C=C/C(=O)Cc1ccco1: 0.000
C[S@](=O)/C=C\C(=O)Cc1ccco1: 0.087